Calculated enthalpies of isomers (gas phase, 298.15 K, machine-learned potential, ±0.2 kcal/mol)

**C14H15ClN4S**

{"isomer": "Clc1[nH]nnc1CN/C=C/c1cccc2c1CCCS2", "enthalpy_above_the_lowest_of_these_kcal_per_mol": 0.0}
{"isomer": "Clc1[nH]nnc1CN/C=C\\c1cccc2c1CCCS2", "enthalpy_above_the_lowest_of_these_kcal_per_mol": 0.0}

**C12H22S**

{"isomer": "C1CCS[C@H]2CCCCC[C@@H]2CC1", "enthalpy_above_the_lowest_of_these_kcal_per_mol": 0.4}
{"isomer": "C1CCS[C@H]2CCCCC[C@H]2CC1", "enthalpy_above_the_lowest_of_these_kcal_per_mol": 0.0}

**C11H12N2O**

{"isomer": "C=C(C)[C@H]1NC(=O)[C@H]1c1ccncc1", "enthalpy_above_the_lowest_of_these_kcal_per_mol": 0.1}
{"isomer": "C=C(C)[C@H]1NC(=O)[C@@H]1c1ccncc1", "enthalpy_above_the_lowest_of_these_kcal_per_mol": 0.0}